Bonds broken and formed, calculated (isolated molecules, 298.15 K, bond dissociation enthalpies in kJ/mol, ±3 kJ/mol):

CCOc1occc1C(=O)c1ccc2ccncc2c1 + hydrogen, [H][H] → CCOc1ccco1 + O=Cc1ccc2ccncc2c1
Broken: C-C in CCOc1occc1C(=O)c1ccc2ccncc2c1 448.5, H-H in hydrogen, [H][H] 435.4
Formed: C-H in CCOc1ccco1 505.6, C-H in O=Cc1ccc2ccncc2c1 381.7
ΔH = 883.9 - 887.3 = -3.4 kJ/mol

CC(=O)OC(N)C(=O)NCC(C)C + hydrogen chloride, Cl → CC(=O)OC(N)C(=O)NCCl + propane, CCC
Broken: C-C in CC(=O)OC(N)C(=O)NCC(C)C 341.0, Cl-H in hydrogen chloride, Cl 431.1
Formed: C-Cl in CC(=O)OC(N)C(=O)NCCl 318.9, C-H in propane, CCC 411.8
ΔH = 772.1 - 730.7 = 41.4 kJ/mol